Reaction thermochemistry (calculated, gas phase, 298.15 K, machine-learned potential, ±4 kJ/mol):

reaction: reaction enthalpy (kJ/mol)
- COC(=O)c1ccc(N[N+](=O)[O-])o1 + O[N+](=O)[O-] = COC(=O)c1oc(N[N+](=O)[O-])cc1[N+](=O)[O-] + O: -79
- COC(=O)c1ccc(N[N+](=O)[O-])o1 + ClCl = COC(=O)c1cc(Cl)c(N[N+](=O)[O-])o1 + Cl: -107
- COC(=O)c1ccc(N[N+](=O)[O-])o1 + ClCl = COC(=O)c1oc(N[N+](=O)[O-])cc1Cl + Cl: -100
- COC(=O)c1ccc(N[N+](=O)[O-])o1 + ClCl = O=C(OCCl)c1ccc(N[N+](=O)[O-])o1 + Cl: -115
- c1ccc(CN2CCC(C3CC3)CC2)cc1 + O[N+](=O)[O-] = O=[N+]([O-])c1ccc(CN2CCC(C3CC3)CC2)cc1 + O: -124
- c1ccc(CN2CCC(C3CC3)CC2)cc1 + O[N+](=O)[O-] = O=[N+]([O-])c1ccccc1CN1CCC(C2CC2)CC1 + O: -122
- c1ccc(CN2CCC(C3CC3)CC2)cc1 + [H][H] = CC(C)C1CCN(Cc2ccccc2)CC1: -150
- c1ccc(CN2CCC(C3CC3)CC2)cc1 + ClCl = ClC1(C2CCN(Cc3ccccc3)CC2)CC1 + Cl: -127
- CP(C)c1cccc(CNC2CCC([N+](=O)[O-])CC2(N)CCO)c1 + ClCl = CP(C)c1cccc(C(Cl)NC2CCC([N+](=O)[O-])CC2(N)CCO)c1 + Cl: -129
- CP(C)c1cccc(CNC2CCC([N+](=O)[O-])CC2(N)CCO)c1 + C = CCO + CP(C)c1cccc(CNC2CCC([N+](=O)[O-])CC2(C)N)c1: 24
- CP(C)c1cccc(CNC2CCC([N+](=O)[O-])CC2(N)CCO)c1 + ClCl = CP(C)c1cc(Cl)cc(CNC2CCC([N+](=O)[O-])CC2(N)CCO)c1 + Cl: -107
- CP(C)c1cccc(CNC2CCC([N+](=O)[O-])CC2(N)CCO)c1 + ClCl = CP(C)c1cccc(CNC2CCC([N+](=O)[O-])CC2(N)C(Cl)CO)c1 + Cl: -106
- COC(=O)COCN(C)C + O = CN(C)COCC(=O)O + CO: 14
- COC(=O)COCN(C)C + C = CCOCN(C)C + COC=O: 27
- COC(=O)COCN(C)C + ClCl = CN(C)COCC(=O)OCCl + Cl: -119
- COC(=O)COCN(C)C + ClCl = COC(=O)C(Cl)OCN(C)C + Cl: -120